# Tautomeric equilibria, calculated (isolated molecules, 298.15 K, machine-learned potential, ±1.9 kJ/mol)

| tautomer A | tautomer B | ΔH (A to B) (kJ/mol) | ΔG (A to B) (kJ/mol) | B at equilibrium (%) |
| --- | --- | --- | --- | --- |
| CCc1cc(C(N)=O)on1 | CCc1cc(C(=N)O)on1 | 51.1 | 53.0 | <1 |